# Vibrations, computed (gas phase, harmonic)

## O=C(COC(F)(F)F)c1ccon1, C6H4F3NO3

Frequencies (harmonic, cm-1): 30, 45, 51, 86, 139, 186, 242, 271, 313, 447, 472, 498, 523, 610, 616, 628, 668, 702, 796, 803, 870, 897, 921, 958, 967, 1021, 1036, 1077, 1142, 1147, 1195, 1240, 1306, 1322, 1339, 1410, 1464, 1479, 1497, 1587, 1786, 3080, 3135, 3280, 3303
Zero-point energy: 66.6 kcal/mol
Entropy at 298.15 K (vibrations below 60 cm^-1 counted as 60): 445.0 J/(mol K)
Rotational constants (GHz): 2.286, 0.374, 0.349

## O=C(COC(F)(F)F)c1coc([N+](=O)[O-])c1, C7H4F3NO5

Frequencies (harmonic, cm-1): 30, 36, 43, 66, 76, 118, 134, 171, 245, 262, 274, 331, 427, 450, 491, 513, 543, 561, 606, 612, 624, 637, 685, 700, 755, 828, 851, 870, 887, 955, 970, 1020, 1063, 1111, 1180, 1203, 1210, 1238, 1250, 1313, 1321, 1335, 1390, 1403, 1422, 1488, 1564, 1599, 1630, 1748, 3087, 3149, 3295, 3305
Zero-point energy: 75.9 kcal/mol
Entropy at 298.15 K (vibrations below 60 cm^-1 counted as 60): 500.1 J/(mol K)
Rotational constants (GHz): 1.148, 0.264, 0.234

## O=C(CO[C@H](O)n1nnnc1C#CC(F)(F)F)c1ccnc(Cl)n1, C11H6ClF3N6O3

Frequencies (harmonic, cm-1): 9, 18, 28, 29, 50, 55, 69, 82, 115, 132, 147, 162, 169, 175, 230, 240, 266, 294, 318, 352, 395, 422, 428, 442, 451, 460, 474, 499, 526, 535, 560, 615, 621, 633, 651, 685, 696, 718, 741, 772, 791, 845, 870, 876, 882, 966, 1001, 1006, 1016, 1036, 1047, 1098, 1103, 1150, 1166, 1199, 1203, 1206, 1208, 1235, 1236, 1277, 1295, 1304, 1311, 1348, 1373, 1400, 1415, 1448, 1458, 1463, 1470, 1556, 1598, 1612, 1765, 2344, 3044, 3098, 3132, 3195, 3234, 3659
Zero-point energy: 116.1 kcal/mol
Entropy at 298.15 K (vibrations below 60 cm^-1 counted as 60): 639.2 J/(mol K)
Rotational constants (GHz): 0.317, 0.121, 0.093

## O=C(CO[C@]12CCCCN[C@H]1C[C@H]1CCCC[C@H]1N2)C1CC1, C18H30N2O2

Frequencies (harmonic, cm-1): 0, 17, 48, 53, 61, 94, 105, 125, 141, 167, 198, 230, 232, 248, 258, 272, 282, 302, 317, 357, 371, 385, 398, 412, 462, 470, 502, 532, 550, 569, 584, 602, 626, 658, 664, 690, 749, 762, 776, 798, 814, 816, 840, 841, 859, 866, 875, 884, 892, 906, 929, 946, 950, 964, 985, 1010, 1018, 1031, 1033, 1044, 1056, 1060, 1091, 1095, 1106, 1109, 1113, 1115, 1129, 1133, 1140, 1157, 1165, 1170, 1185, 1194, 1218, 1218, 1221, 1226, 1242, 1256, 1267, 1278, 1282, 1290, 1302, 1314, 1325, 1347, 1356, 1367, 1374, 1377, 1378, 1380, 1382, 1387, 1393, 1398, 1401, 1407, 1416, 1423, 1428, 1461, 1470, 1480, 1485, 1490, 1490, 1494, 1496, 1499, 1500, 1506, 1513, 1523, 1531, 1750, 2943, 3000, 3001, 3004, 3008, 3010, 3016, 3021, 3028, 3033, 3036, 3042, 3046, 3050, 3058, 3063, 3070, 3071, 3075, 3084, 3096, 3101, 3106, 3150, 3153, 3231, 3243, 3257, 3536, 3564
Zero-point energy: 294.5 kcal/mol
Entropy at 298.15 K (vibrations below 60 cm^-1 counted as 60): 614.1 J/(mol K)
Rotational constants (GHz): 0.345, 0.227, 0.168

## O=C(CO[C@]12CCCCN[C@H]1C[C@@H]1CCCC[C@@H]1N2)C1CC1, C18H30N2O2

Frequencies (harmonic, cm-1): 10, 25, 41, 50, 68, 84, 92, 145, 172, 184, 197, 232, 239, 252, 260, 270, 290, 298, 327, 338, 359, 388, 410, 446, 460, 486, 491, 499, 540, 556, 590, 608, 626, 646, 707, 716, 759, 760, 777, 794, 813, 834, 840, 864, 867, 870, 877, 893, 908, 930, 932, 952, 963, 970, 994, 1016, 1023, 1032, 1050, 1056, 1063, 1084, 1095, 1100, 1108, 1113, 1118, 1129, 1135, 1138, 1144, 1152, 1159, 1162, 1170, 1188, 1202, 1217, 1218, 1222, 1238, 1255, 1259, 1266, 1280, 1290, 1301, 1305, 1321, 1333, 1348, 1353, 1355, 1363, 1376, 1378, 1380, 1384, 1390, 1392, 1397, 1406, 1412, 1420, 1424, 1460, 1476, 1481, 1484, 1486, 1490, 1491, 1496, 1497, 1499, 1499, 1508, 1518, 1520, 1750, 2964, 2977, 3007, 3018, 3021, 3027, 3028, 3030, 3031, 3040, 3042, 3043, 3048, 3060, 3072, 3074, 3074, 3075, 3083, 3086, 3090, 3096, 3099, 3150, 3153, 3226, 3244, 3257, 3469, 3543
Zero-point energy: 294.8 kcal/mol
Entropy at 298.15 K (vibrations below 60 cm^-1 counted as 60): 611.7 J/(mol K)
Rotational constants (GHz): 0.377, 0.186, 0.149

## O=C(CO[C@]12CCCCN[C@@H]1C[C@H]1CCCC[C@H]1N2)C1CC1, C18H30N2O2

Frequencies (harmonic, cm-1): 25, 31, 49, 66, 73, 92, 120, 135, 140, 175, 183, 221, 240, 244, 258, 263, 290, 310, 315, 334, 354, 378, 382, 425, 450, 481, 500, 520, 551, 562, 580, 601, 641, 674, 683, 701, 735, 771, 788, 794, 804, 809, 831, 840, 851, 869, 880, 882, 891, 913, 920, 940, 960, 982, 986, 1011, 1020, 1026, 1044, 1049, 1071, 1076, 1078, 1098, 1101, 1107, 1114, 1127, 1128, 1131, 1137, 1146, 1162, 1183, 1193, 1196, 1210, 1215, 1217, 1226, 1236, 1253, 1268, 1275, 1287, 1293, 1307, 1315, 1324, 1332, 1341, 1350, 1362, 1368, 1372, 1378, 1383, 1386, 1387, 1391, 1393, 1404, 1405, 1421, 1433, 1459, 1462, 1486, 1489, 1490, 1493, 1497, 1498, 1500, 1506, 1510, 1512, 1516, 1536, 1770, 2998, 2999, 3017, 3019, 3021, 3026, 3028, 3030, 3030, 3037, 3039, 3042, 3047, 3048, 3060, 3065, 3069, 3080, 3080, 3082, 3084, 3086, 3092, 3152, 3154, 3183, 3246, 3258, 3522, 3552
Zero-point energy: 294.6 kcal/mol
Entropy at 298.15 K (vibrations below 60 cm^-1 counted as 60): 612.0 J/(mol K)
Rotational constants (GHz): 0.329, 0.237, 0.155